## Geometry and vibrations (computed, isolated molecules, Å, at the energy minimum)

### CS(=O)(=O)[C@@H]1O[C@@H]1Cl, C3H5ClO3S

Harmonic vibrations (cm^-1): 51, 131, 183, 199, 236, 326, 348, 388, 427, 514, 546, 650, 749, 840, 866, 949, 978, 981, 1107, 1130, 1177, 1270, 1329, 1356, 1386, 1409, 1453, 1465, 3070, 3146, 3173, 3190, 3200
Zero-point energy: 229 kJ/mol
Entropy at 298.15 K (vibrations below 60 cm^-1 counted as 60): 380.4 J/(mol K)
Rotational constants (GHz): 2.625, 1.120, 0.997

13
CS(=O)(=O)[C@@H]1O[C@@H]1Cl
H -0.0325 -1.7533 1.2926
C 0.2693 0.5329 -1.5970
O -1.5852 -0.5321 0.4621
H 1.0530 0.7075 -2.3316
Cl -0.8583 1.9120 1.3570
H -0.0986 1.4693 -1.1933
S 1.0667 -0.3952 -0.3318
H -0.5311 -0.0640 -2.0225
O 2.0320 0.4215 0.3349
H -1.4729 -0.0456 2.5153
C -0.2318 -0.7837 0.8478
O 1.4456 -1.6620 -0.8810
C -1.0563 0.1927 1.5474

### CS(=O)(=O)[C@@H]1O[C@H]1Cl, C3H5ClO3S

Harmonic vibrations (cm^-1): 63, 115, 167, 199, 226, 306, 328, 376, 441, 503, 528, 742, 799, 817, 872, 932, 976, 990, 1088, 1139, 1185, 1240, 1291, 1353, 1388, 1405, 1459, 1464, 3062, 3169, 3173, 3179, 3208
Zero-point energy: 228 kJ/mol
Entropy at 298.15 K (vibrations below 60 cm^-1 counted as 60): 384.0 J/(mol K)
Rotational constants (GHz): 3.440, 0.807, 0.771

13
CS(=O)(=O)[C@@H]1O[C@H]1Cl
O -0.2251 -1.5670 0.6097
H -1.4131 -0.6451 -0.9242
H -0.1479 0.8705 1.9525
O -0.0045 1.6767 -1.4592
H 1.4830 -1.8033 -0.6134
C -0.3500 1.5492 1.1289
H 0.1225 2.5137 1.3003
C -0.4211 -0.6784 -0.4910
H -1.4158 1.6727 0.9590
C 0.4056 -1.8740 -0.6074
S 0.3940 0.8969 -0.3280
O 1.7753 0.6432 -0.0534
Cl -0.2029 -3.2549 -1.4736

### CO[P@@](C)(=O)OC[SiH3], C3H11O3PSi

Harmonic vibrations (cm^-1): 22, 49, 85, 104, 132, 165, 177, 191, 214, 277, 305, 390, 467, 502, 519, 597, 738, 774, 820, 844, 870, 915, 929, 943, 958, 968, 1073, 1104, 1190, 1217, 1254, 1292, 1322, 1347, 1463, 1468, 1482, 1486, 1509, 1518, 2256, 2267, 2270, 3030, 3056, 3061, 3095, 3139, 3153, 3163, 3170
Zero-point energy: 379 kJ/mol
Entropy at 298.15 K (vibrations below 60 cm^-1 counted as 60): 449.1 J/(mol K)
Rotational constants (GHz): 2.254, 0.834, 0.729

19
CO[P@@](C)(=O)OC[SiH3]
H 2.9493 -0.7757 0.1082
H -0.4997 0.8190 3.1866
H -0.4395 0.9805 -2.6800
H 0.1778 -0.5470 -3.3545
H 3.5942 0.8047 -0.4022
H -2.3184 1.9085 2.0407
O 1.7355 0.3953 -1.1043
C -1.3809 -0.4161 0.8981
O 0.6024 -1.8972 -0.7016
H -1.3826 -0.5191 -2.5204
C 2.7134 0.2721 -0.0621
H -2.7196 -0.1274 3.2664
H -0.9959 -1.4047 1.1505
P 0.4252 -0.4760 -0.9971
Si -1.7482 0.6072 2.4325
O -0.3901 0.3044 0.1308
H 2.3374 0.7235 0.8537
H -2.2800 -0.5565 0.2928
C -0.3803 -0.0955 -2.5381

### CN(C)[C@@H](OC#N)[C@@H](NC(=O)NC1CC1)[C@@]1(Cl)CSCN1, C12H20ClN5O2S

Harmonic vibrations (cm^-1): 19, 24, 37, 40, 45, 75, 78, 96, 109, 115, 126, 145, 173, 180, 188, 216, 223, 230, 248, 253, 271, 289, 320, 344, 355, 373, 388, 419, 445, 483, 494, 500, 526, 542, 580, 585, 642, 686, 701, 722, 762, 771, 776, 777, 819, 843, 864, 887, 928, 941, 966, 978, 1018, 1052, 1061, 1075, 1078, 1082, 1099, 1110, 1125, 1129, 1131, 1166, 1174, 1182, 1195, 1199, 1210, 1219, 1227, 1235, 1257, 1274, 1286, 1299, 1326, 1344, 1357, 1390, 1413, 1442, 1458, 1460, 1467, 1485, 1491, 1493, 1512, 1513, 1514, 1520, 1521, 1539, 1561, 1759, 2285, 3007, 3011, 3035, 3086, 3093, 3093, 3098, 3114, 3122, 3135, 3152, 3154, 3155, 3156, 3164, 3243, 3259, 3558, 3618, 3629
Zero-point energy: 875 kJ/mol
Entropy at 298.15 K (vibrations below 60 cm^-1 counted as 60): 669.1 J/(mol K)
Rotational constants (GHz): 0.330, 0.190, 0.138

41
CN(C)[C@@H](OC#N)[C@@H](NC(=O)NC1CC1)[C@@]1(Cl)CSCN1
S 2.9878 -3.8432 -0.4904
H -0.4919 -1.1851 -2.3319
C -0.6961 2.1540 4.2615
C -0.2668 2.0990 -1.7349
C -1.4107 2.2089 2.9502
H -2.3896 1.5689 -3.2268
H 1.7457 -2.7855 -2.2698
H 2.8753 -1.6496 -1.4932
H -0.2173 3.0577 4.6028
H -1.4106 3.1573 2.4298
C 1.1870 -0.6683 -3.9543
H -1.3113 -0.7040 0.3873
C 1.0996 -1.9722 -0.3509
H -2.6717 1.1604 4.4309
H 1.4013 0.1301 -0.3526
C -1.5813 0.8466 -3.3236
H -0.1737 1.2371 4.4831
H -2.7502 2.9788 4.5383
H 0.2941 2.0533 -0.8058
H -2.2587 0.6790 1.8094
H -2.0093 -0.1310 -3.5359
H 0.3973 2.4549 -2.5287
O 1.2752 -0.1493 -2.7832
C 2.1632 -2.4535 -1.3241
H -0.9511 1.1435 -4.1681
Cl -0.4048 -3.1153 -0.5892
C 2.2155 -3.4479 1.1097
N -0.4090 -0.2731 0.4947
C 0.5615 -0.5428 -0.5311
N 1.1177 -1.1509 -5.0101
C -0.0003 -0.2975 -1.9392
H 2.9691 -3.4275 1.8922
C -0.2728 0.8047 1.3420
N 1.6477 -2.1262 0.9262
H 1.4563 -4.1996 1.3341
H -1.0764 2.8166 -1.6148
N -0.8432 0.8005 -2.0675
N -1.3755 1.0431 2.1233
C -2.1987 2.1078 4.2217
O 0.7534 1.4542 1.4233
H 1.0232 -1.8338 1.6653

### CN(C)[C@@H](OC#N)[C@@H](NC(=O)NC1CC1)[C@]1(Cl)CSCN1, C12H20ClN5O2S

Harmonic vibrations (cm^-1): 27, 28, 42, 48, 59, 73, 76, 92, 100, 119, 122, 134, 164, 172, 202, 217, 226, 230, 239, 268, 282, 304, 332, 347, 370, 385, 395, 448, 474, 498, 510, 516, 543, 563, 578, 604, 658, 664, 697, 716, 771, 778, 781, 831, 839, 850, 861, 876, 925, 935, 962, 974, 994, 1052, 1064, 1079, 1082, 1089, 1090, 1092, 1130, 1133, 1141, 1164, 1174, 1180, 1192, 1205, 1210, 1217, 1240, 1252, 1261, 1280, 1292, 1322, 1334, 1366, 1372, 1378, 1407, 1439, 1453, 1456, 1466, 1473, 1484, 1489, 1489, 1507, 1510, 1515, 1521, 1536, 1550, 1760, 2300, 2986, 3011, 3036, 3076, 3081, 3097, 3098, 3110, 3124, 3128, 3128, 3132, 3150, 3151, 3159, 3242, 3256, 3582, 3587, 3624
Zero-point energy: 876 kJ/mol
Entropy at 298.15 K (vibrations below 60 cm^-1 counted as 60): 666.7 J/(mol K)
Rotational constants (GHz): 0.282, 0.245, 0.165

41
CN(C)[C@@H](OC#N)[C@@H](NC(=O)NC1CC1)[C@]1(Cl)CSCN1
H -2.6683 0.8795 -1.0510
C 2.5559 -0.6417 0.6237
N -3.5658 -2.7655 2.5831
C -1.3695 -0.9878 0.7800
H 1.8891 2.8695 -0.0803
H -1.5654 -1.3301 -2.0984
N 0.1104 0.3335 -0.5289
C 2.5286 -2.1513 2.7685
H 1.1884 1.6019 -3.2400
C 0.0589 -0.8932 0.2303
N -2.4061 -1.0319 -0.1593
H 2.1804 3.9506 -2.2991
H 0.3982 3.8757 0.2367
H 2.8344 -3.1732 2.9748
C 1.2151 4.0499 -1.8275
O 0.9705 -0.6586 -2.3974
Cl 0.8609 0.5228 2.4528
H -1.5512 -0.1770 1.4835
H 0.5016 -2.4670 2.3942
C -3.1662 0.1824 -0.3670
C 1.1999 -0.9331 1.2572
C -2.2007 -1.8261 -1.3576
H -3.1718 -2.0294 -1.8046
H -3.3301 0.6805 0.5866
C 0.3932 2.8049 -1.7154
C 1.0393 3.3966 -0.4872
C -2.5449 -2.5085 2.0949
H 2.7171 0.4217 0.4801
N 1.3407 -2.1408 1.9380
H 0.6955 4.9750 -2.0187
O -1.3855 -2.2522 1.5860
H -4.1386 -0.0764 -0.7840
H 2.6099 -1.1563 -0.3349
H 2.3864 -1.6024 3.7013
H 0.2425 -1.7123 -0.4650
S 3.7959 -1.3138 1.7675
N 0.9491 1.6095 -2.2628
H -0.6816 2.9169 -1.8009
H 0.1379 1.1869 0.0075
C 0.6961 0.3520 -1.7733
H -1.7503 -2.7809 -1.0932

### CN(C)[C@@H](OC#N)[C@H](NC(=O)NC1CC1)[C@@]1(Cl)CSCN1, C12H20ClN5O2S

Harmonic vibrations (cm^-1): 20, 37, 52, 66, 76, 84, 97, 102, 111, 114, 132, 137, 172, 179, 209, 218, 235, 249, 264, 275, 299, 338, 345, 358, 376, 398, 411, 422, 436, 483, 511, 526, 537, 572, 580, 630, 632, 683, 688, 762, 771, 777, 784, 811, 832, 854, 863, 888, 924, 940, 964, 982, 1010, 1023, 1061, 1069, 1075, 1079, 1089, 1090, 1116, 1126, 1141, 1157, 1177, 1186, 1199, 1202, 1211, 1216, 1238, 1252, 1257, 1288, 1298, 1323, 1327, 1371, 1383, 1400, 1412, 1417, 1450, 1453, 1469, 1475, 1483, 1492, 1502, 1504, 1512, 1519, 1522, 1524, 1567, 1738, 2293, 2978, 2980, 3032, 3063, 3070, 3071, 3106, 3108, 3120, 3138, 3153, 3154, 3158, 3160, 3167, 3245, 3257, 3542, 3600, 3634
Zero-point energy: 877 kJ/mol
Entropy at 298.15 K (vibrations below 60 cm^-1 counted as 60): 653.6 J/(mol K)
Rotational constants (GHz): 0.336, 0.221, 0.183

41
CN(C)[C@@H](OC#N)[C@H](NC(=O)NC1CC1)[C@@]1(Cl)CSCN1
H 3.3218 0.5740 0.5951
O -0.7427 -1.1061 -2.1171
C 0.4039 -0.6094 -2.4258
O -0.1708 0.6814 2.6005
N -0.2517 -2.1817 2.0120
H -1.6008 -0.1732 1.0223
H 0.6557 -3.6202 3.2229
N 1.7212 1.5135 1.6601
H -2.2377 2.2062 -3.0045
N -1.5463 0.9983 -1.4570
H -1.4361 1.8812 0.4624
C 2.4552 2.1955 -0.6470
H 1.9650 1.8356 2.5807
C 2.7303 1.4801 0.6507
Cl -2.5769 -2.7264 0.6887
H -1.0333 -4.0003 2.7727
S 0.4830 -4.4219 0.9471
C -0.0950 -3.5512 2.4403
H 3.1052 3.6359 0.9042
H 0.9291 -2.5180 -0.4629
H 1.4917 2.6757 -0.7333
C -2.0699 1.8830 -0.4189
H 0.9298 0.2902 -0.3287
H -2.0857 2.8925 -0.8226
H -3.0933 1.6176 -0.1229
H -0.6222 -1.5280 2.6897
C -2.3168 1.1698 -2.6868
C 0.0271 -3.0350 -0.1368
H -3.3770 0.9244 -2.5412
N 0.3559 0.0775 0.4711
H -0.5276 -3.3981 -0.9939
C 0.5916 0.7455 1.6423
H -1.9166 0.5385 -3.4746
C -1.5015 -0.3788 -1.0753
C -0.8994 -0.6076 0.3071
C 3.4242 2.7709 0.3434
H 4.4771 2.7274 0.1147
H -2.4633 -0.8927 -1.1352
C -0.7949 -2.0915 0.7299
N 1.4587 -0.2224 -2.7209
H 2.8329 1.7479 -1.5525